Distorted molecules, calculated forces (eV/Å, ±0.009) and positions (Å). Atoms in the order of the SMILES, hydrogens last

## Clc1ccc([C@H]2C=C2c2ccco2)cc1

Energy above the relaxed shape: 0.43 eV

{"atoms": ["Cl", "C", "C", "C", "C", "C", "C", "C", "C", "C", "C", "C", "O", "C", "C", "H", "H", "H", "H", "H", "H", "H", "H", "H"],
 "forces": [[-0.01, 0.16, 0.87], [1.0, 2.25, -1.86], [-0.79, -2.1, 1.04], [0.63, 1.62, 0.82], [0.03, -0.52, -1.67], [0.32, 1.41, -0.04], [-3.17, 0.9, -0.38], [1.97, -1.28, 1.21], [-0.13, 0.35, -0.43], [-0.6, 0.75, -0.48], [3.0, -0.99, -0.44], [-0.34, -2.18, 2.89], [-0.82, 1.19, -1.19], [-0.05, 0.4, 1.43], [-0.9, -1.75, -0.13], [0.06, 0.26, -0.05], [-0.26, -0.38, -0.06], [-0.15, -0.76, 0.06], [1.21, -0.17, -0.08], [-0.29, -0.19, 0.35], [-1.08, 0.54, -0.13], [0.2, 0.67, -0.87], [-0.33, -0.82, -0.14], [0.48, 0.64, -0.72]],
 "positions": [[-0.51, -0.29, -5.3], [-0.53, 0.16, -3.59], [-1.02, -0.68, -2.66], [-1.05, -0.31, -1.33], [-0.6, 0.97, -0.91], [-0.61, 1.39, 0.5], [-1.64, 0.92, 1.49], [-0.49, 0.39, 1.58], [0.43, -0.5, 2.2], [1.74, -0.78, 1.91], [2.11, -1.78, 2.84], [1.03, -2.04, 3.56], [0.0, -1.29, 3.25], [-0.1, 1.84, -1.92], [-0.06, 1.46, -3.24], [-1.36, -1.67, -2.94], [-1.37, -0.98, -0.55], [-0.2, 2.41, 0.63], [-2.72, 1.0, 1.72], [2.34, -0.31, 1.13], [3.1, -2.27, 2.94], [0.87, -2.74, 4.41], [0.26, 2.85, -1.65], [0.23, 2.12, -4.0]]}

## COc1ccc([C@@H]2C=C[C@@H](C(=O)O)C=C2)cc1

Energy above the relaxed shape: 1.03 eV

{"atoms": ["C", "O", "C", "C", "C", "C", "C", "C", "C", "C", "C", "O", "O", "C", "C", "C", "C", "H", "H", "H", "H", "H", "H", "H", "H", "H", "H", "H", "H", "H", "H"],
 "forces": [[0.01, -0.03, 0.0], [-0.04, 0.01, -0.03], [0.11, 0.03, -0.01], [-0.3, 0.01, -0.2], [-2.92, 0.42, -2.59], [-0.31, 0.08, -0.37], [0.02, 0.04, -0.04], [0.02, -0.03, 0.0], [-0.01, -0.02, 0.01], [0.0, 0.0, 0.01], [-0.01, 0.02, -0.01], [0.01, -0.02, 0.01], [0.01, 0.01, -0.01], [0.01, 0.01, -0.01], [-0.02, -0.02, 0.01], [-0.06, -0.06, 0.1], [0.01, 0.0, 0.01], [-0.01, 0.02, 0.0], [0.0, 0.0, 0.0], [0.0, 0.0, 0.01], [-0.01, 0.0, 0.02], [3.49, -0.51, 3.09], [0.01, -0.01, 0.04], [0.0, 0.02, 0.0], [0.0, 0.01, 0.0], [0.0, 0.0, 0.01], [0.0, 0.0, 0.01], [0.0, 0.01, 0.0], [0.01, 0.0, -0.01], [-0.02, 0.01, -0.03], [0.0, 0.0, -0.01]],
 "positions": [[-2.62, -2.49, 4.29], [-1.33, -2.03, 3.95], [-1.18, -1.46, 2.73], [-2.21, -1.3, 1.8], [-1.93, -0.69, 0.57], [-0.66, -0.24, 0.26], [-0.38, 0.43, -1.08], [0.61, -0.37, -1.87], [1.75, 0.12, -2.37], [2.18, 1.55, -2.19], [2.42, 2.21, -3.53], [1.91, 3.23, -3.93], [3.32, 1.52, -4.26], [1.21, 2.35, -1.38], [0.08, 1.85, -0.88], [0.35, -0.4, 1.2], [0.11, -1.0, 2.42], [-3.34, -1.67, 4.29], [-2.54, -2.9, 5.29], [-2.96, -3.26, 3.6], [-3.21, -1.65, 2.01], [-2.98, -0.54, -0.36], [-1.32, 0.45, -1.63], [0.38, -1.41, -2.03], [2.42, -0.52, -2.93], [3.16, 1.56, -1.7], [3.42, 2.0, -5.1], [1.45, 3.39, -1.21], [-0.58, 2.49, -0.3], [1.35, -0.05, 0.97], [0.89, -1.13, 3.15]]}

## Cc1ccc(C[C@](N)(C#N)C(=O)O)cc1

Energy above the relaxed shape: 2.44 eV

{"atoms": ["C", "C", "C", "C", "C", "C", "C", "N", "C", "N", "C", "O", "O", "C", "C", "H", "H", "H", "H", "H", "H", "H", "H", "H", "H", "H", "H"],
 "forces": [[0.44, 0.56, 0.03], [-7.1, 2.44, 2.28], [2.08, 0.24, -1.65], [0.47, -0.18, 1.06], [1.34, -0.58, -0.8], [-2.11, 2.32, 3.13], [0.53, 4.42, -2.37], [-0.33, 0.53, -1.03], [1.19, -8.48, 3.07], [-0.88, 5.61, -2.08], [-9.05, -0.42, 1.87], [6.29, 0.81, -0.22], [3.76, -1.16, -3.02], [-2.95, 2.25, 0.75], [6.83, -2.85, -1.96], [0.02, 0.02, 0.48], [0.27, -1.03, -0.56], [0.13, 0.34, -0.12], [-0.13, 0.09, 0.09], [0.08, -0.15, -0.41], [0.14, -0.87, -0.13], [1.15, -1.23, -1.35], [-0.77, -0.81, 0.74], [0.88, -0.45, 0.3], [-1.9, 0.17, 1.32], [1.29, -1.08, -0.26], [-1.66, -0.53, 0.83]],
 "positions": [[-0.45, 3.35, -2.4], [-0.27, 2.01, -1.75], [-1.42, 1.53, -0.91], [-1.39, 0.25, -0.43], [-0.23, -0.57, -0.59], [-0.08, -1.95, 0.03], [0.38, -1.82, 1.6], [1.59, -0.93, 1.78], [0.69, -3.05, 2.16], [0.9, -4.18, 2.58], [-0.67, -1.12, 2.41], [-1.96, -1.41, 2.3], [-0.38, -0.21, 3.38], [0.82, -0.13, -1.39], [0.69, 1.19, -1.95], [-1.08, 3.27, -3.3], [-0.85, 4.16, -1.73], [0.53, 3.67, -2.74], [-2.26, 2.18, -0.76], [-2.17, -0.07, 0.27], [-1.09, -2.33, 0.09], [0.66, -2.55, -0.37], [1.74, -0.26, 0.99], [2.4, -1.52, 1.74], [0.64, -0.11, 3.1], [1.69, -0.67, -1.56], [1.62, 1.54, -2.55]]}

## CC[C@H](COC)N=O

Energy above the relaxed shape: 5.79 eV

{"atoms": ["C", "C", "C", "C", "O", "C", "N", "O", "H", "H", "H", "H", "H", "H", "H", "H", "H", "H", "H"],
 "forces": [[1.65, -2.57, 1.53], [-1.25, 6.72, -4.15], [-6.53, -9.83, -17.17], [-2.28, -2.21, -3.64], [-3.45, 2.83, 1.11], [2.08, 3.88, -3.29], [-14.24, -13.31, -5.87], [16.21, 15.51, 7.04], [0.43, 0.36, -0.27], [-0.01, 0.73, 0.0], [0.03, 0.65, -0.38], [-2.1, -3.64, 4.02], [0.19, -0.28, -0.54], [7.27, 5.4, 15.75], [1.26, 0.72, 2.38], [0.09, -0.69, 0.68], [0.12, -0.18, 1.89], [1.17, -2.86, -0.21], [-0.63, -1.23, 1.11]],
 "positions": [[2.61, -1.24, -0.08], [1.17, -1.37, -0.13], [0.47, 0.2, 0.18], [-0.98, 0.1, 0.14], [-1.46, 1.33, 0.38], [-2.98, 1.39, 0.37], [1.01, 1.02, -1.02], [1.69, 1.66, -0.56], [2.88, -1.0, 0.95], [3.04, -2.26, -0.24], [3.09, -0.59, -0.79], [0.66, -1.93, 0.48], [0.76, -1.57, -1.11], [0.79, 0.39, 0.92], [-1.38, -0.26, -1.0], [-1.44, -0.62, 0.78], [-3.25, 1.25, -0.74], [-3.33, 2.53, 0.61], [-3.41, 0.69, 1.01]]}